Geometry (calculated, gas phase, Å, at the energy minimum):

26
C8H14N2O2
H 0.15 -2.79 -0.81
C 1.05 -0.91 -1.35
H -1.51 -1.90 0.79
N 0.01 -0.32 2.16
C 0.33 -1.82 -0.35
H 0.50 1.88 0.70
N 2.26 1.33 -1.07
O -0.61 -1.01 2.96
O 1.16 0.04 2.30
C 1.03 0.58 -0.97
H -2.65 0.04 1.91
C -2.05 0.74 1.33
H -1.01 0.83 -1.79
C 0.12 1.05 0.12
H 2.09 -1.22 -1.42
C -0.98 -1.22 0.13
H -2.60 1.03 0.44
H 0.62 -1.03 -2.34
H -1.85 1.63 1.93
H 0.98 -1.99 0.51
C -0.20 1.36 -1.31
H 2.95 0.95 -0.42
H -0.06 2.39 -1.63
C -0.75 0.09 0.88
H -1.64 -1.00 -0.72
H 2.65 1.26 -2.00
SMILES: C[C@@]1([N+](=O)[O-])CCC[C@@]2(N)C[C@H]21